Calculated conformers (isolated molecules, atoms numbered as in the SMILES, hydrogens last, ±0.1 kcal/mol)

NC[C@@H]1CC[C@@H](N)C[C@H]1C(F)(F)F

{"conformer": "1", "shape": "H14-N1-C2-C3 89°; N1-C2-C3-C4 68°; C5-C6-N7-H24 -177°; C8-C9-C10-F11 -48°; C2 on C3 equatorial; N7 on C6 equatorial; C10 on C9 equatorial", "relative_energy_kcal_per_mol": 0.00}
{"conformer": "2", "shape": "H14-N1-C2-C3 156°; N1-C2-C3-C4 65°; C5-C6-N7-H24 -178°; C8-C9-C10-F11 -48°; C2 on C3 equatorial; N7 on C6 equatorial; C10 on C9 equatorial", "relative_energy_kcal_per_mol": 0.64}
{"conformer": "3", "shape": "H14-N1-C2-C3 -54°; N1-C2-C3-C4 68°; C5-C6-N7-H24 63°; C8-C9-C10-F11 -167°; C2 on C3 equatorial; N7 on C6 equatorial; C10 on C9 equatorial", "relative_energy_kcal_per_mol": 1.11}
{"conformer": "4", "shape": "H14-N1-C2-C3 -162°; N1-C2-C3-C4 -55°; C5-C6-N7-H24 -60°; C8-C9-C10-F11 -166°; C2 on C3 equatorial; N7 on C6 equatorial; C10 on C9 equatorial", "relative_energy_kcal_per_mol": 1.23}
{"conformer": "5", "shape": "H14-N1-C2-C3 60°; N1-C2-C3-C4 -56°; C5-C6-N7-H24 -59°; C8-C9-C10-F11 76°; C2 on C3 equatorial; N7 on C6 equatorial; C10 on C9 equatorial", "relative_energy_kcal_per_mol": 1.77}

O[C@@H]1[C@@H]2CCO[C@H]12

{"conformer": "1", "shape": "H8-O1-C2-C3 77°; hydrogen bond O1-H···O6 2.13 Å", "relative_energy_kcal_per_mol": 0.00}
{"conformer": "2", "shape": "H8-O1-C2-C3 113°", "relative_energy_kcal_per_mol": 0.75}
{"conformer": "3", "shape": "H8-O1-C2-C3 -77°", "relative_energy_kcal_per_mol": 2.21}
{"conformer": "4", "shape": "H8-O1-C2-C3 -78°", "relative_energy_kcal_per_mol": 3.72}

O[C@@H]1[C@H]2CCO[C@@H]12

{"conformer": "1", "shape": "H8-O1-C2-C3 145°", "relative_energy_kcal_per_mol": 0.00}
{"conformer": "2", "shape": "H8-O1-C2-C3 -73°", "relative_energy_kcal_per_mol": 0.73}

O=C(N[C@@H]1CO[C@@H]2SCN[C@H]21)c1cnn[nH]1

{"conformer": "1", "shape": "O1-C2-N3-C4 7°; C2-N3-C4-C5 -65°; O1-C2-C12-C13 179°", "relative_energy_kcal_per_mol": 0.00}
{"conformer": "2", "shape": "O1-C2-N3-C4 6°; C2-N3-C4-C5 -140°; O1-C2-C12-C13 179°", "relative_energy_kcal_per_mol": 0.95}
{"conformer": "3", "shape": "O1-C2-N3-C4 -3°; C2-N3-C4-C5 169°; O1-C2-C12-C13 -180°; hydrogen bond N10-H···O1 2.26 Å", "relative_energy_kcal_per_mol": 2.20}
{"conformer": "4", "shape": "O1-C2-N3-C4 -5°; C2-N3-C4-C5 60°; O1-C2-C12-C13 -179°", "relative_energy_kcal_per_mol": 2.40}

O=C(N[C@@H]1CO[C@H]2SCN[C@@H]12)c1cnn[nH]1

{"conformer": "1", "shape": "O1-C2-N3-C4 5°; C2-N3-C4-C5 -172°; O1-C2-C12-C13 179°", "relative_energy_kcal_per_mol": 0.00}
{"conformer": "2", "shape": "O1-C2-N3-C4 -4°; C2-N3-C4-C5 64°; O1-C2-C12-C13 180°", "relative_energy_kcal_per_mol": 0.98}
{"conformer": "3", "shape": "O1-C2-N3-C4 5°; C2-N3-C4-C5 -169°; O1-C2-C12-C13 177°", "relative_energy_kcal_per_mol": 1.19}
{"conformer": "4", "shape": "O1-C2-N3-C4 10°; C2-N3-C4-C5 -63°; O1-C2-C12-C13 178°", "relative_energy_kcal_per_mol": 1.37}
{"conformer": "5", "shape": "O1-C2-N3-C4 0°; C2-N3-C4-C5 66°; O1-C2-C12-C13 179°", "relative_energy_kcal_per_mol": 2.46}

O=C(N[C@@H]1CO[C@H]2SCN[C@H]12)c1cnn[nH]1

{"conformer": "1", "shape": "O1-C2-N3-C4 8°; C2-N3-C4-C5 -69°; O1-C2-C12-C13 -180°", "relative_energy_kcal_per_mol": 0.00}
{"conformer": "2", "shape": "O1-C2-N3-C4 -3°; C2-N3-C4-C5 -146°; O1-C2-C12-C13 178°", "relative_energy_kcal_per_mol": 1.55}
{"conformer": "3", "shape": "O1-C2-N3-C4 11°; C2-N3-C4-C5 -65°; O1-C2-C12-C13 175°", "relative_energy_kcal_per_mol": 1.84}
{"conformer": "4", "shape": "O1-C2-N3-C4 164°; C2-N3-C4-C5 -145°; O1-C2-C12-C13 162°", "relative_energy_kcal_per_mol": 3.10}